Car of single atoms of H, O and Si, Si4H18O4, calculated

Start (Å):
H (-5.02, -0.01, -0.09); H (-3.63, -0.15, -0.02); H (-2.12, -0.08, 0.11); H (-0.65, 0.09, -0.02); H (0.87, -0.03, 0.02); H (2.36, 0.03, 0.00); H (3.86, -0.00, -0.00); H (4.99, 0.32, 0.09); H (5.03, 1.76, -0.09); H (3.80, 2.11, 0.07); H (2.37, 2.23, -0.12); H (1.73, 3.44, -0.03); H (0.60, 4.09, -0.00); H (-0.87, 4.03, -0.00); H (-2.19, 3.67, 0.01); H (-2.78, 2.42, 0.06); H (-4.16, 2.00, 0.09); H (-4.97, 1.52, -0.03); Si (-1.72, -1.44, 0.04); Si (-4.27, -1.38, -0.01); Si (-3.64, -2.64, 0.00); Si (-2.21, -2.66, 0.03); O (4.37, -1.42, -0.04); O (1.68, -1.45, 0.03); O (2.28, -2.74, -0.07); O (3.73, -2.71, -0.01)

Relaxed: H3Si4, HO2, 7 H2 (hydrogen) and O2
Energy released: 6829 kJ/mol, ±2%

Heated to 2200 K, 1.5 ps at each temperature: H2Si4, HO2, 7 H2, O2 (oxygen) and H

---

Cube of single atoms of Mg and O, Mg9O10

Start (Å):
O -0.00 -0.06 0.04
Mg 1.82 0.07 0.02
O 3.70 0.01 0.01
O 3.75 1.41 -0.04
O 3.86 3.40 0.01
O 2.40 3.82 -0.00
Mg 0.59 3.80 0.13
O -0.08 2.67 0.17
O -0.00 0.02 2.80
Mg 2.58 -0.00 3.84
Mg 3.92 0.48 3.88
O 3.85 2.45 3.72
Mg 3.45 3.78 3.73
O 1.57 3.99 3.86
O 0.01 3.69 3.92
Mg -0.03 1.83 3.82
Mg 3.79 0.00 1.95
Mg 3.84 3.87 1.86
Mg -0.18 3.78 1.94

Relaxed: Mg9O10
Energy released: 1273 kcal/mol, ±2%

---

Spider of single atoms of H and O, H18O20

Start (Å):
O 0.93 -0.03 -0.02
O -0.27 0.79 0.03
H -0.75 0.35 0.08
O -0.72 -0.31 0.06
H -0.19 -0.89 0.02
O 0.52 -0.72 0.05
H 1.61 0.75 0.44
O 2.37 0.91 0.70
H 2.71 1.15 0.14
O 3.34 1.46 -0.65
H 0.62 1.64 0.38
O 0.96 2.25 0.77
H 1.10 2.77 0.10
O 1.51 3.47 -0.58
H -0.58 1.63 0.41
O -0.94 2.33 0.71
H -1.21 2.77 0.08
O -1.38 3.39 -0.70
H -1.58 0.73 0.48
O -2.42 0.96 0.71
H -2.87 1.30 0.12
O -3.37 1.39 -0.58
H -1.59 -0.81 0.45
O -2.26 -1.09 0.87
H -2.94 -1.13 0.04
O -3.34 -1.42 -0.70
H -0.51 -1.55 0.47
O -0.92 -2.35 0.76
H -1.09 -2.81 0.09
O -1.35 -3.37 -0.66
H 0.53 -1.64 0.47
O 0.94 -2.30 0.72
H 1.22 -2.85 0.09
O 1.44 -3.38 -0.58
H 1.53 -0.68 0.36
O 2.33 -0.94 0.76
H 2.81 -1.14 0.01
O 3.49 -1.41 -0.59

Relaxed: HO3, 7 H2O, HO2, O2 (oxygen), 2 HO and 4 O
Energy released: 163.9 eV, ±2%

Relaxed positions (Å):
O (1.38, 0.03, -1.10); O (0.91, 1.04, -1.69); H (-1.95, -0.55, -0.92); O (-1.81, -1.15, -1.67); H (-0.86, -1.17, -1.83); O (1.09, -1.19, -1.89); H (2.47, 2.38, 1.70); O (2.76, 1.46, 1.83); H (3.51, 1.32, 1.25); O (4.55, 0.19, -0.64); H (0.67, 3.65, 1.15); O (1.53, 3.91, 1.50); H (1.36, 4.42, 2.29); O (1.77, 5.77, 3.95); H (-0.01, 2.25, -0.45); O (-0.64, 2.83, -0.01); H (-0.90, 3.47, -0.68); O (-1.35, 5.13, -1.93); H (-1.86, 1.43, 0.41); O (-2.43, 0.65, 0.45); H (-3.33, 0.95, 0.33); O (-5.41, 0.78, -0.23); H (-2.00, -0.43, 1.93); O (-1.87, -1.10, 2.63); H (-2.62, -2.54, -1.71); O (-3.17, -3.38, -1.75); H (-1.07, -2.58, 1.70); O (-0.72, -3.27, 1.13); H (-1.44, -3.48, 0.51); O (-2.79, -4.08, -0.69); H (0.77, -3.04, 0.43); O (1.61, -2.90, -0.06); H (1.92, -3.77, -0.31); O (2.38, -5.64, -1.39); H (1.34, -1.89, -1.19); O (0.35, 0.18, 1.46); H (1.25, 0.52, 1.64); O (4.28, -0.97, -0.85)

Heated to 2200 K, 1.5 ps at each temperature: 7 H2O (water), 3 HO2, 2 O2 (oxygen), HO and 2 O

---

Star of single atoms of Al and O, Al10O11

Start (Å):
O (-0.05, 6.79, 0.01); Al (-0.72, 5.02, -0.03); O (-1.27, 3.10, -0.12); Al (-1.83, 1.22, -0.13); O (-2.40, -0.63, 0.02); Al (-3.03, -2.64, -0.06); O (-3.82, -4.49, -0.04); Al (-1.74, -3.96, -0.02); O (-0.19, -2.85, 0.02); Al (1.42, -1.60, -0.05); O (2.97, -0.33, -0.04); Al (4.58, 0.79, -0.05); O (6.21, 1.94, -0.00); Al (2.96, 2.20, 0.07); O (0.99, 2.09, -0.07); Al (-2.98, 2.08, -0.13); O (-5.01, 2.07, 0.07); Al (-4.62, 0.80, 0.02); O (1.74, -3.93, -0.03); Al (3.47, -5.06, -0.03); O (3.10, -2.54, -0.00)

Relaxed: Al7O8 and Al3O3
Energy released: 1166 kcal/mol, ±2%

Heated to 2200 K, 1.5 ps at each temperature: Al10O11

---

Table of single atoms of H and O, H10O11

Start (Å):
O -2.21 -1.54 0.09
O -0.08 -1.46 0.06
H 0.92 -1.42 0.03
O 2.02 -1.40 0.01
H 2.17 -0.57 0.00
O 2.09 0.40 0.05
H 2.11 1.43 0.00
O 1.00 1.40 0.10
H 0.04 1.31 0.09
O -0.94 1.56 -0.03
H -2.11 1.30 0.07
O -2.06 0.69 -0.04
H -2.13 -0.42 -0.06
O -2.07 -1.49 -1.05
H -2.11 -1.50 -2.08
O -2.02 1.40 -1.14
H -2.18 1.40 -2.13
O 2.22 -1.49 -1.05
H 2.13 -1.46 -2.14
O 2.16 1.39 -1.14
H 2.15 1.37 -2.04

Relaxed: 4 H2O2, 2 HO and O
Energy released: 4978 kJ/mol, ±2%

---

Wheel of single atoms of C and H, C13H14

Start (Å):
H (3.08, 0.04, -0.11); H (2.75, 1.01, -0.07); H (2.22, 1.88, 0.06); C (1.58, 2.72, -0.11); H (0.58, 2.96, 0.09); H (-0.52, 2.92, 0.02); C (-1.64, 2.63, -0.04); H (-2.26, 1.92, -0.13); C (-2.83, 1.06, 0.14); C (-3.15, 0.02, 0.02); C (-2.79, -1.05, 0.07); H (-2.26, -1.94, -0.04); H (-1.54, -2.69, -0.01); C (-0.42, -2.89, 0.03); H (0.42, -3.02, -0.07); C (1.67, -2.62, 0.01); H (2.31, -1.92, -0.04); H (2.79, -1.05, -0.08); H (-2.07, 0.02, -0.09); C (-1.04, -0.05, -0.02); C (-0.05, -0.10, 0.00); H (0.96, -0.10, 0.03); C (2.00, -0.01, -0.04); C (-0.05, -2.12, 0.05); C (0.07, -1.06, 0.08); C (0.01, 0.99, 0.06); H (0.11, 2.10, -0.13)

Relaxed: C10H6, C2H4 and CH4
Energy released: 2327 kcal/mol, ±2%